Hydrolysis of the C(=O)-N bond with O by substituent, calculated (gas phase, 298.15 K, from a machine-learned potential, ±3 kJ/mol)

substituent,molecule,product,reaction enthalpy (kJ/mol)
amino,Nc1cccc(NC(=O)CC(F)(F)F)c1,Nc1cccc(N)c1 + O=C(O)CC(F)(F)F,16.8
acetoxy,CC(=O)Oc1cccc(NC(=O)CC(F)(F)F)c1,CC(=O)Oc1cccc(N)c1 + O=C(O)CC(F)(F)F,12.8
H,O=C(CC(F)(F)F)Nc1ccccc1,Nc1ccccc1 + O=C(O)CC(F)(F)F,14.0
isopropyl,CC(C)c1cccc(NC(=O)CC(F)(F)F)c1,CC(C)c1cccc(N)c1 + O=C(O)CC(F)(F)F,16.1
chloro,O=C(CC(F)(F)F)Nc1cccc(Cl)c1,Nc1cccc(Cl)c1 + O=C(O)CC(F)(F)F,10.9
methoxy,COc1cccc(NC(=O)CC(F)(F)F)c1,COc1cccc(N)c1 + O=C(O)CC(F)(F)F,16.5
cyano,N#Cc1cccc(NC(=O)CC(F)(F)F)c1,N#Cc1cccc(N)c1 + O=C(O)CC(F)(F)F,8.4
hydroxy,O=C(CC(F)(F)F)Nc1cccc(O)c1,Nc1cccc(O)c1 + O=C(O)CC(F)(F)F,15.5
methylsulfonyl,CS(=O)(=O)c1cccc(NC(=O)CC(F)(F)F)c1,CS(=O)(=O)c1cccc(N)c1 + O=C(O)CC(F)(F)F,9.9
fluoro,O=C(CC(F)(F)F)Nc1cccc(F)c1,Nc1cccc(F)c1 + O=C(O)CC(F)(F)F,11.8
acetyl,CC(=O)c1cccc(NC(=O)CC(F)(F)F)c1,CC(=O)c1cccc(N)c1 + O=C(O)CC(F)(F)F,13.1
ethyl,CCc1cccc(NC(=O)CC(F)(F)F)c1,CCc1cccc(N)c1 + O=C(O)CC(F)(F)F,15.3
formyl,O=Cc1cccc(NC(=O)CC(F)(F)F)c1,Nc1cccc(C=O)c1 + O=C(O)CC(F)(F)F,11.6
ethynyl,C#Cc1cccc(NC(=O)CC(F)(F)F)c1,C#Cc1cccc(N)c1 + O=C(O)CC(F)(F)F,12.5
tert-butyl,CC(C)(C)c1cccc(NC(=O)CC(F)(F)F)c1,CC(C)(C)c1cccc(N)c1 + O=C(O)CC(F)(F)F,16.8
methylthio,CSc1cccc(NC(=O)CC(F)(F)F)c1,CSc1cccc(N)c1 + O=C(O)CC(F)(F)F,20.2
trifluoromethyl,O=C(CC(F)(F)F)Nc1cccc(C(F)(F)F)c1,Nc1cccc(C(F)(F)F)c1 + O=C(O)CC(F)(F)F,10.2
methoxycarbonyl,COC(=O)c1cccc(NC(=O)CC(F)(F)F)c1,COC(=O)c1cccc(N)c1 + O=C(O)CC(F)(F)F,13.2
methyl,Cc1cccc(NC(=O)CC(F)(F)F)c1,Cc1cccc(N)c1 + O=C(O)CC(F)(F)F,15.0
hydroxymethyl,O=C(CC(F)(F)F)Nc1cccc(CO)c1,Nc1cccc(CO)c1 + O=C(O)CC(F)(F)F,14.0